## Molecules in contact, computed (isolated molecules, best geometry found, against the relaxed molecules far apart, from a machine-learned potential, ±0.1 kcal/mol)

pair: energy gained on contact (kcal/mol) | closest contact
FCOCS with hydrogen sulfide (S): 3.3 | F···H 2.27 Å

13
FCOCS and S, energy gained on contact 3.3 kcal/mol
F -0.557 1.655 -0.520
C -0.804 1.205 0.776
O 0.371 1.006 1.446
C 1.135 -0.100 0.991
S 0.396 -1.721 1.302
H -1.385 0.287 0.678
H -1.348 1.987 1.294
H 2.058 -0.060 1.558
H 1.353 -0.007 -0.071
H -0.202 -1.849 0.111
S -0.822 -1.181 -2.501
H 0.446 -1.323 -2.898
H -0.641 0.102 -2.166